Vibrations (calculated, isolated molecules, harmonic):

CC(=O)N[C@@H]1C[C@@H](OC(F)(F)F)[C@H]1NC(=O)c1ccccc1, C14H15F3N2O3:

Frequencies (harmonic, cm-1): 24, 26, 32, 37, 43, 50, 67, 73, 86, 114, 138, 148, 174, 187, 218, 256, 289, 338, 380, 385, 410, 422, 436, 467, 490, 495, 515, 550, 575, 620, 623, 626, 638, 657, 673, 690, 702, 726, 767, 814, 832, 864, 870, 901, 932, 947, 950, 988, 997, 1010, 1014, 1018, 1031, 1048, 1060, 1066, 1100, 1118, 1130, 1169, 1176, 1189, 1200, 1202, 1219, 1227, 1252, 1257, 1269, 1290, 1303, 1306, 1314, 1331, 1352, 1380, 1401, 1406, 1426, 1476, 1482, 1482, 1492, 1522, 1541, 1548, 1629, 1653, 1712, 1739, 3052, 3058, 3082, 3094, 3124, 3140, 3152, 3182, 3182, 3189, 3200, 3209, 3215, 3586, 3632
Zero-point energy: 178.5 kcal/mol
Entropy at 298.15 K (vibrations below 60 cm^-1 counted as 60): 634.7 J/(mol K)
Rotational constants (GHz): 0.279, 0.187, 0.119

CC(=O)N[C@@H]1C[C@H](OC(F)(F)F)[C@@H]1NC(=O)c1ccccc1, C14H15F3N2O3:

Frequencies (harmonic, cm-1): 22, 27, 32, 39, 44, 56, 69, 83, 98, 122, 139, 158, 187, 189, 238, 262, 293, 326, 381, 392, 409, 420, 440, 448, 496, 517, 535, 551, 582, 614, 625, 629, 663, 671, 684, 691, 702, 723, 738, 816, 822, 862, 884, 902, 912, 945, 950, 987, 997, 1000, 1014, 1017, 1018, 1049, 1062, 1093, 1103, 1119, 1134, 1148, 1176, 1197, 1202, 1210, 1213, 1233, 1251, 1262, 1274, 1291, 1307, 1312, 1323, 1333, 1355, 1387, 1393, 1408, 1429, 1481, 1482, 1492, 1493, 1522, 1548, 1555, 1629, 1652, 1714, 1736, 3044, 3058, 3095, 3096, 3117, 3144, 3147, 3178, 3182, 3188, 3199, 3209, 3215, 3574, 3631
Zero-point energy: 178.8 kcal/mol
Entropy at 298.15 K (vibrations below 60 cm^-1 counted as 60): 628.1 J/(mol K)
Rotational constants (GHz): 0.262, 0.226, 0.136

CC(=O)N[C@@H]1C[C@H](OC(F)(F)F)[C@H]1NC(=O)c1ccccc1, C14H15F3N2O3:

Frequencies (harmonic, cm-1): 24, 25, 29, 36, 44, 54, 64, 75, 92, 119, 131, 160, 181, 202, 211, 284, 291, 324, 375, 399, 409, 419, 427, 461, 481, 490, 496, 535, 573, 606, 625, 630, 633, 662, 682, 694, 701, 716, 724, 815, 840, 862, 876, 890, 916, 949, 959, 997, 1005, 1015, 1018, 1038, 1049, 1061, 1090, 1095, 1102, 1110, 1130, 1157, 1167, 1176, 1189, 1201, 1219, 1223, 1237, 1257, 1274, 1276, 1310, 1312, 1330, 1334, 1353, 1383, 1403, 1409, 1449, 1481, 1482, 1491, 1499, 1520, 1538, 1551, 1629, 1653, 1716, 1738, 3041, 3051, 3059, 3088, 3100, 3141, 3153, 3180, 3186, 3189, 3200, 3209, 3216, 3580, 3636
Zero-point energy: 178.5 kcal/mol
Entropy at 298.15 K (vibrations below 60 cm^-1 counted as 60): 633.3 J/(mol K)
Rotational constants (GHz): 0.262, 0.197, 0.120

CC(=O)N[C@@H]1C[C@@H](OC(F)(F)F)C[C@@H]1F, C8H11F4NO2:

Frequencies (harmonic, cm-1): 8, 24, 39, 42, 56, 88, 98, 174, 182, 253, 270, 300, 346, 399, 439, 442, 460, 489, 559, 596, 600, 631, 638, 674, 724, 768, 824, 868, 906, 922, 942, 962, 982, 1014, 1046, 1060, 1075, 1102, 1144, 1175, 1184, 1210, 1232, 1255, 1274, 1281, 1308, 1324, 1333, 1344, 1361, 1381, 1398, 1412, 1423, 1468, 1480, 1487, 1496, 1554, 1750, 3059, 3065, 3086, 3090, 3117, 3120, 3144, 3144, 3149, 3152, 3653
Zero-point energy: 124.5 kcal/mol
Entropy at 298.15 K (vibrations below 60 cm^-1 counted as 60): 518.9 J/(mol K)
Rotational constants (GHz): 0.986, 0.306, 0.256

CC(=O)N[C@@H]1C[C@@H](OC(F)(F)F)C[C@H]1F, C8H11F4NO2:

Frequencies (harmonic, cm-1): 30, 33, 38, 54, 84, 107, 121, 147, 193, 284, 290, 341, 363, 395, 409, 442, 444, 481, 508, 582, 615, 630, 644, 681, 733, 780, 823, 867, 882, 924, 950, 989, 1007, 1023, 1029, 1061, 1081, 1100, 1124, 1140, 1181, 1208, 1236, 1266, 1276, 1290, 1312, 1323, 1324, 1342, 1362, 1385, 1407, 1418, 1422, 1462, 1480, 1485, 1494, 1556, 1733, 3060, 3078, 3085, 3101, 3117, 3133, 3142, 3145, 3154, 3154, 3668
Zero-point energy: 124.7 kcal/mol
Entropy at 298.15 K (vibrations below 60 cm^-1 counted as 60): 510.6 J/(mol K)
Rotational constants (GHz): 1.462, 0.285, 0.273

CC(=O)N[C@@H]1C[C@@H](P(C)C)[C@@H](C(F)F)N1C(C)C, C12H23F2N2OP:

Frequencies (harmonic, cm-1): 37, 41, 48, 57, 71, 76, 96, 99, 122, 162, 186, 191, 192, 209, 225, 228, 232, 254, 279, 295, 306, 314, 344, 359, 383, 435, 451, 453, 479, 524, 550, 584, 603, 623, 636, 679, 694, 729, 817, 834, 865, 880, 911, 920, 929, 936, 969, 970, 973, 983, 996, 1018, 1042, 1058, 1080, 1088, 1102, 1116, 1134, 1172, 1176, 1199, 1214, 1229, 1253, 1267, 1297, 1301, 1315, 1320, 1332, 1340, 1359, 1369, 1376, 1383, 1399, 1409, 1415, 1430, 1446, 1466, 1472, 1476, 1477, 1486, 1493, 1496, 1497, 1501, 1514, 1527, 1538, 1748, 2934, 2992, 3019, 3023, 3040, 3041, 3051, 3054, 3055, 3105, 3108, 3110, 3115, 3125, 3128, 3131, 3133, 3134, 3142, 3143, 3144, 3157, 3643
Zero-point energy: 218.8 kcal/mol
Entropy at 298.15 K (vibrations below 60 cm^-1 counted as 60): 628.5 J/(mol K)
Rotational constants (GHz): 0.467, 0.289, 0.200